Tautomeric equilibria (computed, isolated molecules, 298.15 K, ±3 kJ/mol)

| tautomer A | tautomer B | ΔH (A to B) (kJ/mol) | ΔG (A to B) (kJ/mol) | B at equilibrium (%) |
| --- | --- | --- | --- | --- |
| CC(=O)NCOc1cccc(C(N)=O)c1 | CC(O)=NCOc1cccc(C(=N)O)c1 | 111.5 | 112.9 | <1 |
| CC(=O)NCOc1cccc(C(N)=O)c1 | C=C(O)NCOc1cccc(C(N)=O)c1 | 115.0 | 114.0 | <1 |
| CC(=O)NCOc1cccc(C(N)=O)c1 | CC(O)=NCOc1cccc(C(N)=O)c1 | 63.4 | 63.7 | <1 |
| CC(=O)NCOc1cccc(C(N)=O)c1 | C=C(O)NCOc1cccc(C(=N)O)c1 | 164.6 | 164.6 | <1 |
| CC(=O)NC1(SCc2ncns2)CCO1 | C=C(O)NC1(SCc2ncns2)CCO1 | 99.3 | 105.0 | <1 |
| CC(=O)NC1(SCc2ncns2)CCO1 | CC(O)=NC1(SCc2ncns2)CCO1 | 40.0 | 42.6 | <1 |
| O=C(O)CCC(O)CF | OC(O)=CCC(O)CF | 100.9 | 102.6 | <1 |